Computed bond dissociation enthalpies (gas phase, 298.15 K, ±0.7 kcal/mol)

O=C(CC1NCCN1)C1CCC2CNCOC21:

| bond | radicals formed | bond dissociation enthalpy (kcal/mol) |
| --- | --- | --- |
| C-H | O=C(CC1NCCN1)C1C[CH]C2CNCOC21 + [H] | 98.2 |
| C-H | O=C(CC1NCCN1)C1[CH]CC2CNCOC21 + [H] | 98.1 |
| N-H | O=C(CC1NCCN1)C1CCC2C[N]COC21 + [H] | 96.3 |
| C-H | O=C(CC1NCCN1)C1CC[C]2CNCOC21 + [H] | 96.0 |
| C-H | O=C(CC1NCCN1)C1CCC2CN[CH]OC21 + [H] | 94.7 |
| C-H | O=C([CH]C1NCCN1)C1CCC2CNCOC21 + [H] | 94.5 |
| N-H | O=C(CC1[N]CCN1)C1CCC2CNCOC21 + [H] | 92.9 |
| C-H | O=C(CC1NCCN1)C1CCC2[CH]NCOC21 + [H] | 92.5 |
| C-H | O=C(CC1NCCN1)C1CCC2CNCO[C]21 + [H] | 91.6 |
| C-H | O=C(CC1N[CH]CN1)C1CCC2CNCOC21 + [H] | 91.3 |
| C-H | O=C(C[C]1NCCN1)C1CCC2CNCOC21 + [H] | 91.0 |
| C-H | O=C(CC1NCCN1)[C]1CCC2CNCOC12 + [H] | 90.2 |
| C-C | O=[C]CC1NCCN1 + [CH]1CCC2CNCOC12 | 84.9 |
| C-C | O=[C]C1CCC2CNCOC12 + [CH2]C1NCCN1 | 84.9 |
| C-C | [CH2]C(=O)C1CCC2CNCOC21 + [CH]1NCCN1 | 79.0 |

O=C(CCC(Oc1cncs1)c1nnc(F)[nH]1)c1ccccc1:

| bond | radicals formed | bond dissociation enthalpy (kcal/mol) |
| --- | --- | --- |
| C-F | O=C(CCC(Oc1cncs1)c1nn[c][nH]1)c1ccccc1 + [F] | 128.6 |
| C-H | O=C(CCC(Oc1[c]ncs1)c1nnc(F)[nH]1)c1ccccc1 + [H] | 115.4 |
| C-H | O=C(CCC(Oc1cncs1)c1nnc(F)[nH]1)c1[c]cccc1 + [H] | 113.4 |
| C-H | O=C(CCC(Oc1cncs1)c1nnc(F)[nH]1)c1c[c]ccc1 + [H] | 112.8 |
| C-H | O=C(CCC(Oc1cncs1)c1nnc(F)[nH]1)c1cc[c]cc1 + [H] | 112.8 |
| C-C | O=C(CC[CH]Oc1cncs1)c1ccccc1 + Fc1nn[c][nH]1 | 111.4 |
| C-H | O=C(CCC(Oc1cn[c]s1)c1nnc(F)[nH]1)c1ccccc1 + [H] | 110.5 |
| C-O | [O]C(CCC(=O)c1ccccc1)c1nnc(F)[nH]1 + [c]1cncs1 | 102.7 |
| C-C | O=[C]CCC(Oc1cncs1)c1nnc(F)[nH]1 + [c]1ccccc1 | 100.6 |
| C-H | O=C(C[CH]C(Oc1cncs1)c1nnc(F)[nH]1)c1ccccc1 + [H] | 99.0 |
| N-H | O=C(CCC(Oc1cncs1)C1=NN=C(F)[N]1)c1ccccc1 + [H] | 98.7 |
| C-H | O=C([CH]CC(Oc1cncs1)c1nnc(F)[nH]1)c1ccccc1 + [H] | 92.4 |
| C-C | [CH2]C(=O)c1ccccc1 + [CH2]C(Oc1cncs1)c1nnc(F)[nH]1 | 88.8 |
| C-H | O=C(CC[C](Oc1cncs1)c1nnc(F)[nH]1)c1ccccc1 + [H] | 88.5 |
| C-C | O=[C]c1ccccc1 + [CH2]CC(Oc1cncs1)c1nnc(F)[nH]1 | 86.8 |
| C-C | [CH2]CC(=O)c1ccccc1 + Fc1nnc([CH]Oc2cncs2)[nH]1 | 83.3 |
| C-O | O=C(CC[CH]c1nnc(F)[nH]1)c1ccccc1 + [O]c1cncs1 | 41.5 |